Relaxed molecules, calculated positions (Å). Atoms in the order of the SMILES, hydrogens last

CC#C[C@H](O)CC1CC1

21
CC#C[C@H](O)CC1CC1
C 3.257 -0.751 -1.808
C 2.013 -0.092 -1.424
C 0.983 0.451 -1.103
C -0.261 1.128 -0.720
O -0.178 2.533 -0.941
C -0.585 0.934 0.755
C -0.864 -0.502 1.096
C -2.240 -1.053 0.848
C -1.761 -0.820 2.256
H 3.400 -1.663 -1.231
H 4.109 -0.099 -1.627
H 3.246 -1.016 -2.863
H -1.079 0.707 -1.313
H 0.240 2.674 -1.792
H 0.246 1.324 1.344
H -1.462 1.545 0.977
H -0.041 -1.184 0.927
H -2.981 -0.372 0.456
H -2.333 -2.072 0.506
H -1.528 -1.683 2.860
H -2.184 0.013 2.796

O[C@H](Br)CCl

9
O[C@H](Br)CCl
O -1.196 0.361 1.000
C -0.215 0.661 0.091
Br -0.970 1.142 -1.672
C 0.806 -0.443 -0.088
Cl 0.017 -1.980 -0.510
H -1.556 -0.505 0.775
H 0.279 1.570 0.419
H 1.319 -0.602 0.857
H 1.514 -0.203 -0.873

CC(=O)CCOC(=O)COc1ccccc1

30
CC(=O)CCOC(=O)COc1ccccc1
C -1.791 -1.830 -0.287
C -1.957 -0.495 -0.952
O -2.511 0.438 -0.416
C -1.380 -0.348 -2.355
C -0.682 0.980 -2.511
O 0.476 0.905 -1.657
C 1.012 2.070 -1.300
O 0.656 3.150 -1.695
C 2.162 1.909 -0.321
O 2.395 0.602 0.132
C 1.523 0.078 1.045
C 1.851 -1.192 1.519
C 1.040 -1.809 2.458
C -0.107 -1.171 2.930
C -0.432 0.086 2.442
C 0.377 0.721 1.501
H -2.392 -1.883 0.615
H -2.051 -2.636 -0.974
H -0.736 -1.947 -0.024
H -2.213 -0.406 -3.058
H -0.696 -1.167 -2.579
H -0.354 1.159 -3.532
H -1.315 1.800 -2.184
H 3.069 2.216 -0.838
H 1.992 2.605 0.502
H 2.744 -1.670 1.144
H 1.304 -2.791 2.825
H -0.739 -1.653 3.661
H -1.329 0.585 2.778
H 0.084 1.691 1.130

C=C[C@H](O/C=C/S(C)(=O)=O)[Si](C)(C)C

32
C=C[C@H](O/C=C/S(C)(=O)=O)[Si](C)(C)C
C -0.891 0.670 -2.466
C -1.174 0.506 -1.174
C -0.150 0.512 -0.086
O -0.512 -0.384 0.989
C -0.437 -1.698 0.756
C -0.080 -2.311 -0.381
S -0.136 -4.049 -0.419
C 1.561 -4.530 -0.510
O -0.754 -4.445 -1.651
O -0.651 -4.522 0.834
Si 0.022 2.234 0.724
C -1.660 2.759 1.328
C 0.669 3.399 -0.580
C 1.223 2.075 2.138
H 0.131 0.748 -2.812
H -1.673 0.732 -3.209
H -2.205 0.424 -0.847
H 0.826 0.207 -0.484
H -0.715 -2.280 1.624
H 0.152 -1.820 -1.312
H 2.073 -4.206 0.391
H 2.008 -4.091 -1.399
H 1.563 -5.616 -0.586
H -2.364 2.859 0.501
H -2.064 2.032 2.032
H -1.605 3.723 1.835
H -0.017 3.470 -1.423
H 0.799 4.399 -0.164
H 1.638 3.071 -0.959
H 2.215 1.791 1.787
H 1.318 3.023 2.670
H 0.886 1.321 2.849